**Reaction energies, calculated (gas phase, 298.15 K, ±0.02 to 0.05 eV)**

reaction	type	heat of reaction (eV)	ΔG (eV)
C[Si](C)(C)CCC(Cl)C1CO1 + C (methane) → CC(Cl)C1CO1 + CC[Si](C)(C)C	exchange of groups with methane	0.164	0.044
C[Si](C)(C)CCC(Cl)C1CO1 → C[Si](C)(C)CCC=C1CO1 + Cl (hydrogen chloride)	loss of hydrogen chloride	1.001	0.542
C[Si](C)(C)CCC(Cl)C1CO1 + ClCl (chlorine) → C[Si](C)(C)CCC(Cl)C1OC1Cl + Cl (hydrogen chloride)	chlorination of a saturated carbon	-1.279	-1.241
C[Si](C)(C)CCC(Cl)C1CO1 + ClCl (chlorine) → C[Si](C)(C)CCC(Cl)C1(Cl)CO1 + Cl (hydrogen chloride)	chlorination of a saturated carbon	-1.276	-1.227
C[Si](C)(C)CCC(Cl)C1CO1 → C[Si](C)(C)CC=CC1CO1 + Cl (hydrogen chloride)	loss of hydrogen chloride	0.566	0.093
C[Si](C)(C)CCC(Cl)C1CO1 + O (water) → C[Si](C)(C)CCC(Cl)C(O)CO	opening of the epoxide with water	-0.975	-0.497
C[Si](C)(C)CCC(Cl)C1CO1 + C (methane) → CCC[Si](C)(C)C + ClCC1CO1 (chloromethyloxirane)	exchange of groups with methane	0.319	0.187
C[Si](C)(C)CCC(Cl)C1CO1 + O (water) → C[Si](C)(C)CCC(O)C1CO1 + Cl (hydrogen chloride)	exchange of chlorine for hydroxyl	0.173	0.204
C[Si](C)(C)CCC(Cl)CCO + C (methane) → CCC(Cl)CC[Si](C)(C)C + CO (methanol)	exchange of groups with methane	0.243	0.135
C[Si](C)(C)CCC(Cl)CCO + O (water) → C[Si](C)(C)CCC(O)CCO + Cl (hydrogen chloride)	exchange of chlorine for hydroxyl	0.200	0.218
C[Si](C)(C)CCC(Cl)CCO → C[Si](C)(C)CCC(Cl)CC=O + [H][H] (hydrogen)	loss of hydrogen from the alcohol	0.758	0.366
C[Si](C)(C)CCC(Cl)CCO + ClCl (chlorine) → C[Si](C)(C)C(Cl)CC(Cl)CCO + Cl (hydrogen chloride)	chlorination of a saturated carbon	-1.297	-1.268
C[Si](C)(C)CCC(Cl)CCO → C=CC(Cl)CC[Si](C)(C)C + O (water)	loss of water	0.408	-0.100
C[Si](C)(C)CCC(Cl)CCO + ClCl (chlorine) → C[Si](C)(C)CCC(Cl)C(Cl)CO + Cl (hydrogen chloride)	chlorination of a saturated carbon	-1.271	-1.253
C[Si](C)(C)CCC(Cl)CCO + C (methane) → CCC(Cl)CCO + C[Si](C)(C)C	exchange of groups with methane	-0.006	-0.075
C[Si](C)(C)CCC(Cl)CCO → C[Si](C)(C)CCC=CCO + Cl (hydrogen chloride)	loss of hydrogen chloride	0.725	0.220
C[Si](C)(C)CCC(Cl)c1ccc([N+](=O)[O-])cc1 + ClCl (chlorine) → C[Si](C)(C)C(Cl)CC(Cl)c1ccc([N+](=O)[O-])cc1 + Cl (hydrogen chloride)	chlorination of a saturated carbon	-1.309	-1.266
C[Si](C)(C)CCC(Cl)c1ccc([N+](=O)[O-])cc1 + ClCl (chlorine) → C[Si](C)(C)CC(Cl)C(Cl)c1ccc([N+](=O)[O-])cc1 + Cl (hydrogen chloride)	chlorination of a saturated carbon	-1.273	-1.224
C[Si](C)(C)CCC(Cl)c1ccc([N+](=O)[O-])cc1 + C (methane) → CCC(Cl)c1ccc([N+](=O)[O-])cc1 + C[Si](C)(C)C	exchange of groups with methane	0.042	-0.026
C[Si](C)(C)CCC(Cl)c1ccc([N+](=O)[O-])cc1 + ClCl (chlorine) → C[Si](C)(C)CCC(Cl)c1ccc([N+](=O)[O-])cc1Cl + Cl (hydrogen chloride)	chlorination of the aromatic ring	-1.193	-1.152
C[Si](C)(C)CCC(Cl)c1ccc([N+](=O)[O-])cc1 + O[N+](=O)[O-] (nitric acid) → C[Si](C)(C)CCC(Cl)c1ccc([N+](=O)[O-])cc1[N+](=O)[O-] + O (water)	nitration of the aromatic ring with nitric acid	-1.045	-0.936
C[Si](C)(C)CCC(Cl)c1ccc([N+](=O)[O-])cc1 + ClCl (chlorine) → C[Si](C)(C)CCC(Cl)c1ccc([N+](=O)[O-])c(Cl)c1 + Cl (hydrogen chloride)	chlorination of the aromatic ring	-0.958	-0.925
C[Si](C)(C)CCC(Cl)c1ccc([N+](=O)[O-])cc1 + O[N+](=O)[O-] (nitric acid) → C[Si](C)(C)CCC(Cl)c1ccc([N+](=O)[O-])c([N+](=O)[O-])c1 + O (water)	nitration of the aromatic ring with nitric acid	-0.823	-0.743
C[Si](C)(C)CCC(Cl)c1ccc([N+](=O)[O-])cc1 + O (water) → C[Si](C)(C)CCC(O)c1ccc([N+](=O)[O-])cc1 + Cl (hydrogen chloride)	exchange of chlorine for hydroxyl	0.194	0.218
Cc1ccc(C(Cl)CCB(O)O)cc1 + O[N+](=O)[O-] (nitric acid) → Cc1ccc(C(Cl)CCB(O)O)cc1[N+](=O)[O-] + O (water)	nitration of the aromatic ring with nitric acid	-1.234	-1.107
Cc1ccc(C(Cl)CCB(O)O)cc1 + ClCl (chlorine) → Cc1ccc(C(Cl)CCB(O)O)c(Cl)c1 + Cl (hydrogen chloride)	chlorination of the aromatic ring	-1.276	-1.234
Cc1ccc(C(Cl)CCB(O)O)cc1 → Cc1ccc(C=CCB(O)O)cc1 + Cl (hydrogen chloride)	loss of hydrogen chloride	0.480	-0.006
Cc1ccc(C(Cl)CCB(O)O)cc1 + O (water) → Cc1ccc(C(O)CCB(O)O)cc1 + Cl (hydrogen chloride)	exchange of chlorine for hydroxyl	0.181	0.226
Cc1ccc(C(Cl)CCB(O)O)cc1 + O[N+](=O)[O-] (nitric acid) → Cc1ccc(C(Cl)CCB(O)O)c([N+](=O)[O-])c1 + O (water)	nitration of the aromatic ring with nitric acid	-1.179	-1.095
Cc1ccc(C(Cl)CCB(O)O)cc1 + ClCl (chlorine) → Cc1ccc(C(Cl)(Cl)CCB(O)O)cc1 + Cl (hydrogen chloride)	chlorination of a saturated carbon	-1.147	-1.109
Cc1ccc(C(Cl)CCB(O)O)cc1 + C (methane) → Cc1ccc(C)cc1 + OB(O)CCCCl	exchange of groups with methane	0.203	0.074
Cc1ccc(C(Cl)CCB(O)O)cc1 + ClCl (chlorine) → Cc1ccc(C(Cl)CC(Cl)B(O)O)cc1 + Cl (hydrogen chloride)	chlorination of a saturated carbon	-1.350	-1.310
Cc1ccc(C(Cl)CCS(C)(=O)=O)cc1 + C (methane) → CCC(Cl)c1ccc(C)cc1 + CS(C)(=O)=O (dimethyl sulfone)	exchange of groups with methane	0.159	0.040
Cc1ccc(C(Cl)CCS(C)(=O)=O)cc1 + O[N+](=O)[O-] (nitric acid) → Cc1ccc(C(Cl)CCS(C)(=O)=O)cc1[N+](=O)[O-] + O (water)	nitration of the aromatic ring with nitric acid	-1.235	-1.121
Cc1ccc(C(Cl)CCS(C)(=O)=O)cc1 + ClCl (chlorine) → Cc1ccc(C(Cl)CCS(C)(=O)=O)c(Cl)c1 + Cl (hydrogen chloride)	chlorination of the aromatic ring	-1.220	-1.200
Cc1ccc(C(Cl)CCS(C)(=O)=O)cc1 + O[N+](=O)[O-] (nitric acid) → Cc1ccc(C(Cl)CCS(C)(=O)=O)c([N+](=O)[O-])c1 + O (water)	nitration of the aromatic ring with nitric acid	-1.163	-1.090
Cc1ccc(C(Cl)CCS(C)(=O)=O)cc1 + ClCl (chlorine) → Cc1ccc(C(Cl)CCS(C)(=O)=O)cc1Cl + Cl (hydrogen chloride)	chlorination of the aromatic ring	-1.307	-1.247
Cc1ccc(C(Cl)CCS(C)(=O)=O)cc1 + C (methane) → CCS(C)(=O)=O + Cc1ccc(C(C)Cl)cc1	exchange of groups with methane	0.152	0.008
Cc1ccc(C(Cl)CCS(C)(=O)=O)cc1 → Cc1ccc(C=CCS(C)(=O)=O)cc1 + Cl (hydrogen chloride)	loss of hydrogen chloride	0.518	0.024
Cc1ccc(C(Cl)CCS(C)(=O)=O)cc1 + ClCl (chlorine) → Cc1ccc(C(Cl)CC(Cl)S(C)(=O)=O)cc1 + Cl (hydrogen chloride)	chlorination of a saturated carbon	-1.127	-1.103
ClC(CCc1ccco1)C1CC1 + O (water) → OC(CCc1ccco1)C1CC1 + Cl (hydrogen chloride)	exchange of chlorine for hydroxyl	0.230	0.246
ClC(CCc1ccco1)C1CC1 + O[N+](=O)[O-] (nitric acid) → O=[N+]([O-])c1coc(CCC(Cl)C2CC2)c1 + O (water)	nitration of the aromatic ring with nitric acid	-1.155	-1.095
ClC(CCc1ccco1)C1CC1 + O[N+](=O)[O-] (nitric acid) → O=[N+]([O-])c1ccoc1CCC(Cl)C1CC1 + O (water)	nitration of the aromatic ring with nitric acid	-1.223	-1.139
ClC(CCc1ccco1)C1CC1 → C(=CC1CC1)Cc1ccco1 + Cl (hydrogen chloride)	loss of hydrogen chloride	0.776	0.283
ClC(CCc1ccco1)C1CC1 + ClCl (chlorine) → Clc1ccc(CCC(Cl)C2CC2)o1 + Cl (hydrogen chloride)	chlorination of the aromatic ring	-1.113	-1.098
ClC(CCc1ccco1)C1CC1 → C(CCc1ccco1)=C1CC1 + Cl (hydrogen chloride)	loss of hydrogen chloride	1.151	0.664
ClC(CCc1ccco1)C1CC1 + ClCl (chlorine) → Clc1coc(CCC(Cl)C2CC2)c1 + Cl (hydrogen chloride)	chlorination of the aromatic ring	-1.136	-1.103
ClC(CCc1ccco1)C1CC1 + C (methane) → CC(Cl)C1CC1 + CCc1ccco1 (2-ethylfuran)	exchange of groups with methane	0.183	0.060
ClCC(Cl)CCCc1ccccc1 + O[N+](=O)[O-] (nitric acid) → O=[N+]([O-])c1ccccc1CCCC(Cl)CCl + O (water)	nitration of the aromatic ring with nitric acid	-1.208	-1.139
ClCC(Cl)CCCc1ccccc1 + O (water) → OCC(Cl)CCCc1ccccc1 + Cl (hydrogen chloride)	exchange of chlorine for hydroxyl	0.189	0.193
ClCC(Cl)CCCc1ccccc1 → C=C(Cl)CCCc1ccccc1 + Cl (hydrogen chloride)	loss of hydrogen chloride	0.570	0.094
ClCC(Cl)CCCc1ccccc1 + C (methane) → CCCCc1ccccc1 + ClCCCl	exchange of groups with methane	0.284	0.133
ClCC(Cl)CCCc1ccccc1 + ClCl (chlorine) → ClC(Cl)C(Cl)CCCc1ccccc1 + Cl (hydrogen chloride)	chlorination of a saturated carbon	-1.104	-1.070
ClCC(Cl)CCCc1ccccc1 → ClCC=CCCc1ccccc1 + Cl (hydrogen chloride)	loss of hydrogen chloride	0.676	0.170
ClCC(Cl)CCCc1ccccc1 + O (water) → OC(CCl)CCCc1ccccc1 + Cl (hydrogen chloride)	exchange of chlorine for hydroxyl	0.169	0.170
ClCC(Cl)CCCc1ccccc1 + ClCl (chlorine) → ClCC(Cl)CC(Cl)Cc1ccccc1 + Cl (hydrogen chloride)	chlorination of a saturated carbon	-1.349	-1.334
ClCCCC1CO1 + O (water) → OCC(O)CCCCl	opening of the epoxide with water	-0.938	-0.465
ClCCCC1CO1 + C (methane) → CCC1CO1 (ethyloxirane) + CCCl (chloroethane)	exchange of groups with methane	0.125	0.041
ClCCCC1CO1 → C=CCC1CO1 (allyloxirane) + Cl (hydrogen chloride)	loss of hydrogen chloride	0.665	0.206
ClCCCC1CO1 + O (water) → OCCCC1CO1 + Cl (hydrogen chloride)	exchange of chlorine for hydroxyl	0.201	0.270
ClCCCC1CO1 + ClCl (chlorine) → ClCCC(Cl)C1CO1 + Cl (hydrogen chloride)	chlorination of a saturated carbon	-1.323	-1.287
ClCCCC1CO1 + C (methane) → CCCC1CO1 + CCl (chloromethane)	exchange of groups with methane	0.213	0.155
ClCCCC1CO1 + ClCl (chlorine) → ClCC(Cl)CC1CO1 + Cl (hydrogen chloride)	chlorination of a saturated carbon	-1.306	-1.276
Clc1ccc(CCC(Cl)C2CC2)cc1 + ClCl (chlorine) → Clc1ccc(CCC(Cl)C2CC2)c(Cl)c1 + Cl (hydrogen chloride)	chlorination of the aromatic ring	-1.212	-1.181
Clc1ccc(CCC(Cl)C2CC2)cc1 → Clc1ccc(CCC=C2CC2)cc1 + Cl (hydrogen chloride)	loss of hydrogen chloride	1.135	0.647
Clc1ccc(CCC(Cl)C2CC2)cc1 + [H][H] (hydrogen) → CCCC(Cl)CCc1ccc(Cl)cc1	opening of the three-membered ring with hydrogen	-1.524	-1.191
Clc1ccc(CCC(Cl)C2CC2)cc1 + [H][H] (hydrogen) → CC(C)C(Cl)CCc1ccc(Cl)cc1	opening of the three-membered ring with hydrogen	-1.571	-1.219
Clc1ccc(CCC(Cl)C2CC2)cc1 + O[N+](=O)[O-] (nitric acid) → O=[N+]([O-])c1cc(Cl)ccc1CCC(Cl)C1CC1 + O (water)	nitration of the aromatic ring with nitric acid	-1.173	-1.090
Clc1ccc(CCC(Cl)C2CC2)cc1 + ClCl (chlorine) → Clc1ccc(CCC(Cl)C2CC2Cl)cc1 + Cl (hydrogen chloride)	chlorination of a saturated carbon	-1.166	-1.129
Clc1ccc(CCC(Cl)C2CC2)cc1 + O (water) → OC(CCc1ccc(Cl)cc1)C1CC1 + Cl (hydrogen chloride)	exchange of chlorine for hydroxyl	0.225	0.240
Clc1ccc(CCC(Cl)C2CC2)cc1 → Clc1ccc(CC=CC2CC2)cc1 + Cl (hydrogen chloride)	loss of hydrogen chloride	0.711	0.216
FC(F)(F)C(Cl)CCBr + C (methane) → CC(F)(F)F + ClCCCBr	exchange of groups with methane	-0.074	-0.155
FC(F)(F)C(Cl)CCBr + O (water) → OC(CCBr)C(F)(F)F + Cl (hydrogen chloride)	exchange of chlorine for hydroxyl	0.076	0.092
FC(F)(F)C(Cl)CCBr + C (methane) → CBr (bromomethane) + CCC(Cl)C(F)(F)F	exchange of groups with methane	0.167	0.095
FC(F)(F)C(Cl)CCBr → FC(F)(F)C=CCBr + Cl (hydrogen chloride)	loss of hydrogen chloride	0.636	0.141
FC(F)(F)C(Cl)CCBr + Cl (hydrogen chloride) → FC(F)(F)C(Cl)CCCl + Br (hydrogen bromide)	exchange of bromine for chlorine	0.159	0.136
FC(F)(F)C(Cl)CCBr + N (ammonia) → NCCC(Cl)C(F)(F)F + Br (hydrogen bromide)	exchange of bromine for amino	0.181	0.194
FC(F)(F)C(Cl)CCBr → C=CC(Cl)C(F)(F)F + Br (hydrogen bromide)	loss of hydrogen bromide	0.812	0.331
FC(F)(F)C(Cl)CCBr + ClCl (chlorine) → FC(F)(F)C(Cl)C(Cl)CBr + Cl (hydrogen chloride)	chlorination of a saturated carbon	-1.003	-0.975
FC(F)(F)C(Cl)CCOc1ccccc1 + ClCl (chlorine) → FC(F)(F)C(Cl)CCOc1ccc(Cl)cc1 + Cl (hydrogen chloride)	chlorination of the aromatic ring	-1.250	-1.220
FC(F)(F)C(Cl)CCOc1ccccc1 + ClCl (chlorine) → FC(F)(F)C(Cl)CCOc1cccc(Cl)c1 + Cl (hydrogen chloride)	chlorination of the aromatic ring	-1.272	-1.239
FC(F)(F)C(Cl)CCOc1ccccc1 + ClCl (chlorine) → FC(F)(F)C(Cl)(Cl)CCOc1ccccc1 + Cl (hydrogen chloride)	chlorination of a saturated carbon	-0.946	-0.913
FC(F)(F)C(Cl)CCOc1ccccc1 + C (methane) → CCCOc1ccccc1 + FC(F)(F)CCl	exchange of groups with methane	0.265	0.123
FC(F)(F)C(Cl)CCOc1ccccc1 + O[N+](=O)[O-] (nitric acid) → O=[N+]([O-])c1cccc(OCCC(Cl)C(F)(F)F)c1 + O (water)	nitration of the aromatic ring with nitric acid	-1.321	-1.244
FC(F)(F)C(Cl)CCOc1ccccc1 + O (water) → OC(CCOc1ccccc1)C(F)(F)F + Cl (hydrogen chloride)	exchange of chlorine for hydroxyl	0.089	0.104
FC(F)(F)C(Cl)CCOc1ccccc1 + O[N+](=O)[O-] (nitric acid) → O=[N+]([O-])c1ccc(OCCC(Cl)C(F)(F)F)cc1 + O (water)	nitration of the aromatic ring with nitric acid	-1.346	-1.274
FC(F)(F)C(Cl)CCOc1ccccc1 + ClCl (chlorine) → FC(F)(F)C(Cl)C(Cl)COc1ccccc1 + Cl (hydrogen chloride)	chlorination of a saturated carbon	-1.087	-1.054
FC(F)(F)CCCCl + ClCl (chlorine) → FC(F)(F)C(Cl)CCCl + Cl (hydrogen chloride)	chlorination of a saturated carbon	-1.044	-1.022
FC(F)(F)CCCCl + C (methane) → CCC(F)(F)F + CCCl (chloroethane)	exchange of groups with methane	0.080	-0.013
FC(F)(F)CCCCl + ClCl (chlorine) → FC(F)(F)CC(Cl)CCl + Cl (hydrogen chloride)	chlorination of a saturated carbon	-1.169	-1.132
FC(F)(F)CCCCl → C=CCC(F)(F)F + Cl (hydrogen chloride)	loss of hydrogen chloride	0.666	0.198
FC(F)(F)CCCCl + C (methane) → CCCC(F)(F)F + CCl (chloromethane)	exchange of groups with methane	0.175	0.110
FC(F)(F)CCCCl + O (water) → OCCCC(F)(F)F + Cl (hydrogen chloride)	exchange of chlorine for hydroxyl	0.247	0.261